**Electron affinities of radicals, computed (isolated molecules, 298.15 K, ±2 kJ/mol)**

radical	anion	electron affinity (kJ/mol)
O=C([CH]CO)Nc1cccc(O)c1	O=C([CH-]CO)Nc1cccc(O)c1	215.0
N#C[C]1CC(Cl)CCC1F	N#C[C-]1CC(Cl)CCC1F	218.6
[O]c1cccc(NC(=O)CCO)c1	O=C(CCO)Nc1cccc([O-])c1	252.4
O=S(=O)([CH]Br)NCO	O=S(=O)([CH-]Br)NCO	256.6
O=C(CCO)[N]c1cccc(O)c1	O=C(CCO)[N-]c1cccc(O)c1	299.6
[O]CNS(=O)(=O)CBr	O=S(=O)(CBr)NC[O-]	308.9
O=S(=O)(CBr)[N]CO	O=S(=O)(CBr)[N-]CO	354.8